Relaxed molecules, calculated positions (Å). Atoms in the order of the SMILES, hydrogens last

{"atoms": ["C", "O", "C", "C", "N", "N", "C", "N", "H", "H", "H", "H", "H", "H", "H", "H", "H"],
 "positions": [[-1.1, -2.14, 1.05], [-0.72, -0.79, 0.87], [0.07, -0.62, -0.28], [0.47, 0.85, -0.36], [-0.74, 1.65, -0.31], [1.21, 1.03, -1.6], [1.4, 1.16, 0.75], [2.11, 1.46, 1.62], [-1.68, -2.5, 0.19], [-0.21, -2.78, 1.17], [-1.7, -2.2, 1.94], [0.97, -1.23, -0.24], [-0.5, -0.86, -1.18], [-1.3, 1.36, 0.48], [-0.52, 2.63, -0.19], [1.72, 1.9, -1.59], [0.54, 1.08, -2.35]]}

Bonds of each atom but hydrogen, with their lengths:
C1: O2 1.41, H9 1.10, H10 1.10, H11 1.08
O2: C1 1.41, C3 1.41
C3: O2 1.41, C4 1.53, H12 1.09, H13 1.09
C4: C3 1.53, N5 1.45, N6 1.46, C7 1.48
N5: C4 1.45, H14 1.01, H15 1.01
N6: C4 1.46, H16 1.01, H17 1.01
C7: C4 1.48, N8 1.16
N8: C7 1.16

Triple bond: C7#N8

SMILES: COCC(N)(N)C#N

---

{"atoms": ["N", "C", "C", "C", "C", "C", "C", "C", "C", "C", "C", "C", "C", "C", "C", "C", "C", "C", "H", "H", "H", "H", "H", "H", "H", "H", "H", "H", "H", "H", "H", "H", "H"],
 "positions": [[4.96, -2.39, 3.43], [4.03, -1.84, 3.0], [2.89, -1.15, 2.48], [1.94, -0.61, 3.34], [0.83, 0.05, 2.83], [0.65, 0.18, 1.45], [-0.54, 0.88, 0.87], [-1.79, 1.18, 1.71], [-2.64, 0.89, 0.46], [-1.45, 0.07, -0.11], [-1.14, 0.06, -1.57], [-0.86, -1.14, -2.22], [-0.53, -1.16, -3.57], [-0.5, 0.03, -4.3], [-0.78, 1.23, -3.66], [-1.1, 1.25, -2.31], [1.62, -0.36, 0.59], [2.73, -1.02, 1.09], [2.07, -0.72, 4.41], [0.09, 0.46, 3.5], [-0.22, 1.79, 0.36], [-1.87, 2.16, 2.18], [-1.94, 0.41, 2.47], [-2.8, 1.8, -0.12], [-3.59, 0.37, 0.59], [-1.52, -0.95, 0.26], [-0.88, -2.06, -1.66], [-0.31, -2.1, -4.06], [-0.25, 0.02, -5.35], [-0.76, 2.16, -4.22], [-1.32, 2.19, -1.83], [1.5, -0.26, -0.48], [3.47, -1.44, 0.43]]}

Bonds of each atom but hydrogen, with their lengths:
N1: C2 1.16
C2: N1 1.16, C3 1.43
C3: C2 1.43, C4 1.39, C18 1.41
C4: C3 1.39, C5 1.39, H19 1.08
C5: C4 1.39, C6 1.40, H20 1.08
C6: C5 1.40, C7 1.50, C17 1.40
C7: C6 1.50, C8 1.54, C10 1.56, H21 1.09
C8: C7 1.54, C9 1.54, H22 1.09, H23 1.09
C9: C8 1.54, C10 1.55, H24 1.09, H25 1.09
C10: C7 1.56, C9 1.55, C11 1.49, H26 1.09
C11: C10 1.49, C12 1.39, C16 1.40
C12: C11 1.39, C13 1.39, H27 1.08
C13: C12 1.39, C14 1.40, H28 1.08
C14: C13 1.40, C15 1.39, H29 1.08
C15: C14 1.39, C16 1.39, H30 1.09
C16: C11 1.40, C15 1.39, H31 1.08
C17: C6 1.40, C18 1.38, H32 1.08
C18: C3 1.41, C17 1.38, H33 1.08

Triple bond: N1#C2
Aromatic bonds: C3:C4, C3:C18, C4:C5, C5:C6, C6:C17, C11:C12, C11:C16, C12:C13, C13:C14, C14:C15, C15:C16, C17:C18

SMILES: N#Cc1ccc([C@@H]2CC[C@H]2c2ccccc2)cc1

---

{"atoms": ["C", "C", "C", "C", "C", "C", "C", "C", "C", "C", "C", "C", "O", "C", "C", "H", "H", "H", "H", "H", "H", "H", "H", "H", "H", "H", "H", "H", "H"],
 "positions": [[3.07, 3.42, -0.45], [1.81, 3.6, -1.01], [0.73, 2.86, -0.56], [0.89, 1.91, 0.46], [-0.27, 1.06, 0.9], [-0.36, -0.22, 0.11], [-1.09, -0.23, -1.2], [-1.69, -0.93, 0.0], [-1.75, -2.39, 0.06], [-2.62, -3.26, 0.63], [-2.14, -4.58, 0.35], [-1.01, -4.41, -0.38], [-0.75, -3.08, -0.57], [2.15, 1.74, 1.01], [3.24, 2.48, 0.56], [3.91, 4.0, -0.8], [1.67, 4.33, -1.8], [-0.25, 3.01, -1.0], [-1.2, 1.62, 0.79], [-0.16, 0.82, 1.96], [0.5, -0.86, 0.16], [-0.7, -0.86, -1.99], [-1.57, 0.68, -1.53], [-2.53, -0.45, 0.47], [-3.5, -2.99, 1.19], [-2.57, -5.51, 0.65], [-0.3, -5.09, -0.82], [2.29, 1.01, 1.8], [4.21, 2.33, 1.01]]}

Bonds of each atom but hydrogen, with their lengths:
C1: C2 1.39, C15 1.39, H16 1.08
C2: C1 1.39, C3 1.38, H17 1.08
C3: C2 1.38, C4 1.40, H18 1.08
C4: C3 1.40, C5 1.50, C14 1.39
C5: C4 1.50, C6 1.51, H19 1.09, H20 1.09
C6: C5 1.51, C7 1.50, C8 1.51, H21 1.07
C7: C6 1.50, C8 1.51, H22 1.08, H23 1.08
C8: C6 1.51, C7 1.51, C9 1.46, H24 1.08
C9: C8 1.46, C10 1.36, O13 1.37
C10: C9 1.36, C11 1.43, H25 1.08
C11: C10 1.43, C12 1.36, H26 1.07
C12: C11 1.36, O13 1.37, H27 1.08
O13: C9 1.37, C12 1.37
C14: C4 1.39, C15 1.39, H28 1.08
C15: C1 1.39, C14 1.39, H29 1.08

Aromatic bonds: C1:C2, C1:C15, C2:C3, C3:C4, C4:C14, C9:C10, C9:O13, C10:C11, C11:C12, C12:O13, C14:C15

SMILES: c1ccc(C[C@@H]2C[C@H]2c2ccco2)cc1

---

{"atoms": ["N", "C", "O", "C", "C", "O", "C", "C", "O", "H", "H", "H", "H", "H", "H", "H", "H", "H"],
 "positions": [[1.96, -0.07, -1.28], [1.16, -1.11, -0.94], [0.93, -2.06, -1.68], [0.51, -1.01, 0.42], [-0.95, -0.73, 0.19], [-1.64, -1.71, -0.45], [-1.55, 0.41, 0.57], [-0.8, 1.52, 1.23], [0.2, 2.11, 0.37], [2.29, -0.03, -2.23], [1.9, 0.78, -0.75], [0.97, -0.25, 1.03], [0.61, -1.99, 0.89], [-1.0, -2.24, -0.94], [-2.6, 0.53, 0.34], [-1.49, 2.3, 1.56], [-0.24, 1.19, 2.1], [-0.25, 2.35, -0.45]]}

Bonds of each atom but hydrogen, with their lengths:
N1: C2 1.36, H10 1.01, H11 1.00
C2: N1 1.36, O3 1.23, C4 1.51
O3: C2 1.23
C4: C2 1.51, C5 1.50, H12 1.08, H13 1.09
C5: C4 1.50, O6 1.36, C7 1.34
O6: C5 1.36, H14 0.96
C7: C5 1.34, C8 1.49, H15 1.08
C8: C7 1.49, O9 1.44, H16 1.09, H17 1.09
O9: C8 1.44, H18 0.97

Double bonds: C2=O3, C5=C7

SMILES: NC(=O)C/C(O)=C\CO